Computed conformers (isolated molecules, atoms numbered as in the SMILES, hydrogens last, ±0.4 kJ/mol):

COC(=O)[C@@H]1CC[C@H](CN)C1=O

{"conformer": "1", "shape": "C1-O2-C3-O4 3°; O2-C3-C5-C6 -155°; C7-C8-C9-N10 169°; C8-C9-N10-H24 -178°", "relative_energy_kj_per_mol": 0.00}
{"conformer": "2", "shape": "C1-O2-C3-O4 2°; O2-C3-C5-C6 -131°; C7-C8-C9-N10 -49°; C8-C9-N10-H24 -67°", "relative_energy_kj_per_mol": 0.55}
{"conformer": "3", "shape": "C1-O2-C3-O4 2°; O2-C3-C5-C6 -153°; C7-C8-C9-N10 -64°; C8-C9-N10-H24 54°", "relative_energy_kj_per_mol": 1.23}
{"conformer": "4", "shape": "C1-O2-C3-O4 5°; O2-C3-C5-C6 -176°; C7-C8-C9-N10 -63°; C8-C9-N10-H24 -167°", "relative_energy_kj_per_mol": 2.27}
{"conformer": "5", "shape": "C1-O2-C3-O4 0°; O2-C3-C5-C6 107°; C7-C8-C9-N10 -56°; C8-C9-N10-H24 177°", "relative_energy_kj_per_mol": 7.00}

COC(=O)[C@@H]1CC[C@H](F)C1=O

{"conformer": "1", "shape": "C1-O2-C3-O4 4°; O2-C3-C5-C6 -160°", "relative_energy_kj_per_mol": 0.00}
{"conformer": "2", "shape": "C1-O2-C3-O4 3°; O2-C3-C5-C6 -154°", "relative_energy_kj_per_mol": 2.89}
{"conformer": "3", "shape": "C1-O2-C3-O4 -2°; O2-C3-C5-C6 56°", "relative_energy_kj_per_mol": 4.28}

COC(=O)[C@@H]1CC[C@@H](OC(C)=O)C1=O

{"conformer": "1", "shape": "C1-O2-C3-O4 3°; O2-C3-C5-C6 -151°; C7-C8-O9-C10 -156°; C8-O9-C10-C11 -172°", "relative_energy_kj_per_mol": 0.00}
{"conformer": "2", "shape": "C1-O2-C3-O4 -2°; O2-C3-C5-C6 58°; C7-C8-O9-C10 72°; C8-O9-C10-C11 178°", "relative_energy_kj_per_mol": 0.34}
{"conformer": "3", "shape": "C1-O2-C3-O4 2°; O2-C3-C5-C6 -147°; C7-C8-O9-C10 -85°; C8-O9-C10-C11 -178°", "relative_energy_kj_per_mol": 0.67}
{"conformer": "4", "shape": "C1-O2-C3-O4 -1°; O2-C3-C5-C6 65°; C7-C8-O9-C10 -156°; C8-O9-C10-C11 -173°", "relative_energy_kj_per_mol": 3.01}
{"conformer": "5", "shape": "C1-O2-C3-O4 -2°; O2-C3-C5-C6 64°; C7-C8-O9-C10 -86°; C8-O9-C10-C11 -178°", "relative_energy_kj_per_mol": 3.69}

COC(=O)[C@@H]1CC[C@H](OC(C)=O)C1=O

{"conformer": "1", "shape": "C1-O2-C3-O4 7°; O2-C3-C5-C6 176°; C7-C8-O9-C10 -73°; C8-O9-C10-C11 -179°", "relative_energy_kj_per_mol": 0.00}
{"conformer": "2", "shape": "C1-O2-C3-O4 3°; O2-C3-C5-C6 -156°; C7-C8-O9-C10 157°; C8-O9-C10-C11 173°", "relative_energy_kj_per_mol": 3.17}
{"conformer": "3", "shape": "C1-O2-C3-O4 -1°; O2-C3-C5-C6 54°; C7-C8-O9-C10 156°; C8-O9-C10-C11 173°", "relative_energy_kj_per_mol": 7.48}
{"conformer": "4", "shape": "C1-O2-C3-O4 -6°; O2-C3-C5-C6 9°; C7-C8-O9-C10 -73°; C8-O9-C10-C11 -179°", "relative_energy_kj_per_mol": 8.68}
{"conformer": "5", "shape": "C1-O2-C3-O4 3°; O2-C3-C5-C6 -152°; C7-C8-O9-C10 85°; C8-O9-C10-C11 179°", "relative_energy_kj_per_mol": 9.02}

COC(=O)[C@@H]1CC[C@H](Oc2ccccc2)C1=O

{"conformer": "1", "shape": "C1-O2-C3-O4 4°; O2-C3-C5-C6 -157°; C7-C8-O9-C10 167°; C8-O9-C10-C11 8°", "relative_energy_kj_per_mol": 0.00}
{"conformer": "2", "shape": "C1-O2-C3-O4 3°; O2-C3-C5-C6 -155°; C7-C8-O9-C10 166°; C8-O9-C10-C11 10°", "relative_energy_kj_per_mol": 0.05}
{"conformer": "3", "shape": "C1-O2-C3-O4 3°; O2-C3-C5-C6 -157°; C7-C8-O9-C10 166°; C8-O9-C10-C11 11°", "relative_energy_kj_per_mol": 0.08}
{"conformer": "4", "shape": "C1-O2-C3-O4 3°; O2-C3-C5-C6 -154°; C7-C8-O9-C10 165°; C8-O9-C10-C11 -167°", "relative_energy_kj_per_mol": 0.19}
{"conformer": "5", "shape": "C1-O2-C3-O4 3°; O2-C3-C5-C6 -160°; C7-C8-O9-C10 78°; C8-O9-C10-C11 -179°", "relative_energy_kj_per_mol": 2.17}

COC(=O)[C@@H]1CC[C@@H](SC)C1=O

{"conformer": "1", "shape": "C1-O2-C3-O4 3°; O2-C3-C5-C6 -152°; C7-C8-S9-C10 -180°", "relative_energy_kj_per_mol": 0.00}
{"conformer": "2", "shape": "C1-O2-C3-O4 -1°; O2-C3-C5-C6 58°; C7-C8-S9-C10 180°", "relative_energy_kj_per_mol": 3.49}
{"conformer": "3", "shape": "C1-O2-C3-O4 3°; O2-C3-C5-C6 -152°; C7-C8-S9-C10 -174°", "relative_energy_kj_per_mol": 5.87}
{"conformer": "4", "shape": "C1-O2-C3-O4 -3°; O2-C3-C5-C6 46°; C7-C8-S9-C10 -175°", "relative_energy_kj_per_mol": 9.74}